**Enthalpies of homolysis, calculated (gas phase, 298.15 K, from a machine-learned potential, ±1.8 kJ/mol)**

**C[N+]([O-])=CCCl**

{"bond": "C-C", "radicals_formed": "[CH]=[N+](C)[O-] + [CH2]Cl", "enthalpy_of_homolysis_kj_per_mol": 436.3}
{"bond": "C-Cl", "radicals_formed": "[CH2]C=[N+](C)[O-] + [Cl] (chlorine atom)", "enthalpy_of_homolysis_kj_per_mol": 243.7}
{"bond": "C-H", "radicals_formed": "[CH2][N+]([O-])=CCCl + [H] (hydrogen atom)", "enthalpy_of_homolysis_kj_per_mol": 402.5}
{"bond": "C-H", "radicals_formed": "C[N+]([O-])=[C]CCl + [H] (hydrogen atom)", "enthalpy_of_homolysis_kj_per_mol": 481.5}
{"bond": "C-H", "radicals_formed": "C[N+]([O-])=C[CH]Cl + [H] (hydrogen atom)", "enthalpy_of_homolysis_kj_per_mol": 323.1}

**C[N+]([O-])=CCF**

{"bond": "C-C", "radicals_formed": "[CH]=[N+](C)[O-] + [CH2]F", "enthalpy_of_homolysis_kj_per_mol": 449.4}
{"bond": "C-F", "radicals_formed": "[CH2]C=[N+](C)[O-] + [F] (fluorine atom)", "enthalpy_of_homolysis_kj_per_mol": 360.7}
{"bond": "C-H", "radicals_formed": "[CH2][N+]([O-])=CCF + [H] (hydrogen atom)", "enthalpy_of_homolysis_kj_per_mol": 400.4}
{"bond": "C-H", "radicals_formed": "C[N+]([O-])=[C]CF + [H] (hydrogen atom)", "enthalpy_of_homolysis_kj_per_mol": 480.1}
{"bond": "C-H", "radicals_formed": "C[N+]([O-])=C[CH]F + [H] (hydrogen atom)", "enthalpy_of_homolysis_kj_per_mol": 323.8}

**C[N+]([O-])=CCN**

{"bond": "C-C", "radicals_formed": "[CH]=[N+](C)[O-] + [CH2]N", "enthalpy_of_homolysis_kj_per_mol": 416.3}
{"bond": "C-N", "radicals_formed": "[CH2]C=[N+](C)[O-] + [NH2] (amino radical)", "enthalpy_of_homolysis_kj_per_mol": 253.4}
{"bond": "C-H", "radicals_formed": "[CH2][N+]([O-])=CCN + [H] (hydrogen atom)", "enthalpy_of_homolysis_kj_per_mol": 398.5}
{"bond": "C-H", "radicals_formed": "C[N+]([O-])=[C]CN + [H] (hydrogen atom)", "enthalpy_of_homolysis_kj_per_mol": 475.1}
{"bond": "C-H", "radicals_formed": "C[N+]([O-])=C[CH]N + [H] (hydrogen atom)", "enthalpy_of_homolysis_kj_per_mol": 296.4}
{"bond": "N-H", "radicals_formed": "C[N+]([O-])=CC[NH] + [H] (hydrogen atom)", "enthalpy_of_homolysis_kj_per_mol": 415.0}

**C[N+]([O-])=CS(C)(=O)=O**

{"bond": "C-S", "radicals_formed": "[CH]=[N+](C)[O-] + C[S](=O)=O", "enthalpy_of_homolysis_kj_per_mol": 337.0}
{"bond": "C-S", "radicals_formed": "C[N+]([O-])=C[S](=O)=O + [CH3] (methyl radical)", "enthalpy_of_homolysis_kj_per_mol": 309.7}
{"bond": "C-H", "radicals_formed": "[CH2][N+]([O-])=CS(C)(=O)=O + [H] (hydrogen atom)", "enthalpy_of_homolysis_kj_per_mol": 405.0}
{"bond": "C-H", "radicals_formed": "C[N+]([O-])=[C]S(C)(=O)=O + [H] (hydrogen atom)", "enthalpy_of_homolysis_kj_per_mol": 478.7}
{"bond": "C-H", "radicals_formed": "[CH2]S(=O)(=O)C=[N+](C)[O-] + [H] (hydrogen atom)", "enthalpy_of_homolysis_kj_per_mol": 434.9}